Computed bond lengths and angles of O=C=C(CB(O)O)C1CC1 (isolated molecules, atoms numbered as in the SMILES, hydrogens last):

bond,length (Å)
O1=C2,1.167
C2=C3,1.317
C3-C4,1.512
C4-B5,1.582
B5-O6,1.364
B5-O7,1.359
C3-C8,1.490
C8-C9,1.502
C9-C10,1.502
C10-C8,1.508

angle,value (degrees)
O1-C2-C3,179.1
C2-C3-C4,121.5
C2-C3-C8,118.5
C4-C3-C8,120.0
C3-C4-B5,113.2
C4-B5-O6,122.1
C4-B5-O7,119.0
O6-B5-O7,118.8
C3-C8-C9,120.6
C3-C8-C10,118.8
C9-C8-C10,59.9
C8-C9-C10,60.2
C9-C10-C8,59.9